Calculated conformers of O=C(OC[C@H](O)[C@H]1NCC[C@@H]2CNCNC[C@H]21)C1CCCCCC1 (gas phase, atoms numbered as in the SMILES, hydrogens last, machine-learned potential, ±0.4 kJ/mol)

{"conformer": "1", "shape": "O1-C2-O3-C4 -3°; C2-O3-C4-C5 -82°; O3-C4-C5-O6 -64°; C4-C5-O6-H28 -159°; C4-C5-C7-N8 170°; hydrogen bond O6-H···N8 2.11 Å", "energy_above_the_lowest_kj_per_mol": 0.00}
{"conformer": "2", "shape": "O1-C2-O3-C4 -5°; C2-O3-C4-C5 -80°; O3-C4-C5-O6 -62°; C4-C5-O6-H28 -160°; C4-C5-C7-N8 172°; hydrogen bond O6-H···N8 2.13 Å", "energy_above_the_lowest_kj_per_mol": 0.97}
{"conformer": "3", "shape": "O1-C2-O3-C4 0°; C2-O3-C4-C5 -84°; O3-C4-C5-O6 55°; C4-C5-O6-H28 25°; C4-C5-C7-N8 64°; hydrogen bond O6-H···O1 1.95 Å", "energy_above_the_lowest_kj_per_mol": 7.21}
{"conformer": "4", "shape": "O1-C2-O3-C4 4°; C2-O3-C4-C5 133°; O3-C4-C5-O6 72°; C4-C5-O6-H28 66°; C4-C5-C7-N8 -174°", "energy_above_the_lowest_kj_per_mol": 8.36}
{"conformer": "5", "shape": "O1-C2-O3-C4 -1°; C2-O3-C4-C5 167°; O3-C4-C5-O6 62°; C4-C5-O6-H28 -68°; C4-C5-C7-N8 92°", "energy_above_the_lowest_kj_per_mol": 18.35}